Enthalpies of isomers, computed (gas phase, 298.15 K)

C8H13NO6Si (±0.011 eV)

isomer: enthalpy above the lowest of these (eV)
- C[Si](C)(CC(=O)O)[C@]1(C(=O)O)C[C@H]1[N+](=O)[O-]: 0.000
- C[Si](C)(CC(=O)O)[C@]1(C(=O)O)C[C@@H]1[N+](=O)[O-]: 0.009

C14H18ClN (±0.011 eV)

- C=C[C@H](CCl)C[C@@H](C=C)c1ccc(N)cc1: 0.000
- C=C[C@H](CCl)C[C@H](C=C)c1ccc(N)cc1: 0.042

C11H16N7O3P (±0.04 eV)

- CP(C)C[C@H](c1nnn[nH]1)c1ccnc(O)c1/C(=N/O)NO: 0.000
- CC(C)ONc1cc(P(C)C)nnc1OC(=O)n1cnnn1: 0.270

C11H20BN3O5 (±0.013 eV)

- NCOB(OC[C@H](O)[C@@H]1CCCOCC1)c1cnno1: 0.000
- NCOB(OC[C@H](O)[C@H]1CCCOCC1)c1cnno1: 0.182

C17H19N3O (±0.013 eV)

- C[C@]1(C(=O)Nc2cc3ccccc3nn2)C[C@H]2CCC[C@H]21: 0.000
- C[C@]1(C(=O)Nc2cc3ccccc3nn2)C[C@@H]2CCC[C@@H]21: 0.043
- C[C@]1(C(=O)Nc2cc3ccccc3nn2)C[C@@H]2CCC[C@H]21: 0.914
- C[C@]1(C(=O)Nc2cc3ccccc3nn2)C[C@H]2CCC[C@@H]21: 0.935

C15H14O2 (±0.012 eV)

- Cc1ccc([C@H](C=O)/C=C/c2ccco2)cc1: 0.000
- Cc1ccc([C@H](C=O)/C=C\c2ccco2)cc1: 0.046